Conformers, computed (isolated molecules, atoms numbered as in the SMILES, hydrogens last, ±0.1 kcal/mol):

CO/C(=C/O)C1CC1

{"conformer": "1", "shape": "C1-O2-C3-C4 1°; C3-C4-O5-H13 -2°; O2-C3-C6-C7 -127°", "delta_e_kcal_per_mol": 0.00}
{"conformer": "2", "shape": "C1-O2-C3-C4 125°; C3-C4-O5-H13 -1°; O2-C3-C6-C7 -50°", "delta_e_kcal_per_mol": 1.03}
{"conformer": "3", "shape": "C1-O2-C3-C4 124°; C3-C4-O5-H13 -4°; O2-C3-C6-C7 78°", "delta_e_kcal_per_mol": 2.34}
{"conformer": "4", "shape": "C1-O2-C3-C4 1°; C3-C4-O5-H13 179°; O2-C3-C6-C7 106°", "delta_e_kcal_per_mol": 3.20}

CO/C(=C\O)C1CC1

{"conformer": "1", "shape": "C1-O2-C3-C4 137°; C3-C4-O5-H13 0°; O2-C3-C6-C7 -69°", "delta_e_kcal_per_mol": 0.00}
{"conformer": "2", "shape": "C1-O2-C3-C4 -86°; C3-C4-O5-H13 -12°; O2-C3-C6-C7 -28°", "delta_e_kcal_per_mol": 1.36}
{"conformer": "3", "shape": "C1-O2-C3-C4 40°; C3-C4-O5-H13 -174°; O2-C3-C6-C7 40°", "delta_e_kcal_per_mol": 3.83}
{"conformer": "4", "shape": "C1-O2-C3-C4 31°; C3-C4-O5-H13 -176°; O2-C3-C6-C7 -78°", "delta_e_kcal_per_mol": 4.62}
{"conformer": "5", "shape": "C1-O2-C3-C4 138°; C3-C4-O5-H13 177°; O2-C3-C6-C7 -138°", "delta_e_kcal_per_mol": 5.46}

COc1cc2cnccc2nc1[C@H](NC(C)=O)c1ccccc1

{"conformer": "1", "shape": "C1-O2-C3-C4 3°; N11-C12-C13-N14 16°; C12-C13-N14-C15 155°; C13-N14-C15-C16 -179°; C12-C13-C18-C19 -138°", "delta_e_kcal_per_mol": 0.00}
{"conformer": "2", "shape": "C1-O2-C3-C4 3°; N11-C12-C13-N14 17°; C12-C13-N14-C15 154°; C13-N14-C15-C16 -177°; C12-C13-C18-C19 -138°", "delta_e_kcal_per_mol": 0.06}
{"conformer": "3", "shape": "C1-O2-C3-C4 2°; N11-C12-C13-N14 25°; C12-C13-N14-C15 169°; C13-N14-C15-C16 -8°; C12-C13-C18-C19 -107°", "delta_e_kcal_per_mol": 3.22}
{"conformer": "4", "shape": "C1-O2-C3-C4 -7°; N11-C12-C13-N14 -123°; C12-C13-N14-C15 123°; C13-N14-C15-C16 -180°; C12-C13-C18-C19 141°", "delta_e_kcal_per_mol": 3.38}

C[Si](C)(C)NCc1cnn[nH]1

{"conformer": "1", "shape": "C1-Si2-N5-C6 -63°; Si2-N5-C6-C7 145°; N5-C6-C7-C8 154°", "delta_e_kcal_per_mol": 0.00}
{"conformer": "2", "shape": "C1-Si2-N5-C6 160°; Si2-N5-C6-C7 68°; N5-C6-C7-C8 -134°", "delta_e_kcal_per_mol": 0.16}
{"conformer": "3", "shape": "C1-Si2-N5-C6 -48°; Si2-N5-C6-C7 -73°; N5-C6-C7-C8 141°", "delta_e_kcal_per_mol": 0.20}
{"conformer": "4", "shape": "C1-Si2-N5-C6 61°; Si2-N5-C6-C7 -139°; N5-C6-C7-C8 17°", "delta_e_kcal_per_mol": 1.98}
{"conformer": "5", "shape": "C1-Si2-N5-C6 68°; Si2-N5-C6-C7 -74°; N5-C6-C7-C8 -42°", "delta_e_kcal_per_mol": 2.87}

O=C(Nc1ccc(C#Cc2ccccc2)nc1)N[C@H]1CCOCO1

{"conformer": "1", "shape": "O1-C2-N3-C4 1°; C2-N3-C4-C5 5°; O1-C2-N18-C19 -155°; C2-N18-C19-C20 167°; N18 on C19 axial; hydrogen bond N3-H···O24 2.02 Å", "delta_e_kcal_per_mol": 0.00}
{"conformer": "2", "shape": "O1-C2-N3-C4 -1°; C2-N3-C4-C5 -166°; O1-C2-N18-C19 -155°; C2-N18-C19-C20 165°; N18 on C19 axial; hydrogen bond N3-H···O24 2.03 Å", "delta_e_kcal_per_mol": 1.31}
{"conformer": "3", "shape": "O1-C2-N3-C4 -3°; C2-N3-C4-C5 -6°; O1-C2-N18-C19 155°; C2-N18-C19-C20 -55°; N18 on C19 equatorial; hydrogen bond N3-H···O24 2.01 Å", "delta_e_kcal_per_mol": 2.06}
{"conformer": "4", "shape": "O1-C2-N3-C4 -3°; C2-N3-C4-C5 -180°; O1-C2-N18-C19 8°; C2-N18-C19-C20 79°; N18 on C19 equatorial", "delta_e_kcal_per_mol": 3.76}
{"conformer": "5", "shape": "O1-C2-N3-C4 0°; C2-N3-C4-C5 -167°; O1-C2-N18-C19 -14°; C2-N18-C19-C20 77°; N18 on C19 axial", "delta_e_kcal_per_mol": 5.05}

CC(=O)/C=C/CS(C)(=O)=O

{"conformer": "1", "shape": "C1-C2-C4-C5 -1°; C4-C5-C6-S7 118°; C5-C6-S7-C8 -67°", "delta_e_kcal_per_mol": 0.00}
{"conformer": "2", "shape": "C1-C2-C4-C5 -176°; C4-C5-C6-S7 121°; C5-C6-S7-C8 -64°", "delta_e_kcal_per_mol": 1.19}
{"conformer": "3", "shape": "C1-C2-C4-C5 -4°; C4-C5-C6-S7 -117°; C5-C6-S7-C8 -175°", "delta_e_kcal_per_mol": 1.41}
{"conformer": "4", "shape": "C1-C2-C4-C5 -3°; C4-C5-C6-S7 -98°; C5-C6-S7-C8 -59°", "delta_e_kcal_per_mol": 2.22}
{"conformer": "5", "shape": "C1-C2-C4-C5 -175°; C4-C5-C6-S7 -106°; C5-C6-S7-C8 -175°", "delta_e_kcal_per_mol": 2.31}